Conformers of CC(=O)O/C(=C/O)C1CC1 (computed, isolated molecules, atoms numbered as in the SMILES, hydrogens last, from a machine-learned potential, ±0.1 kcal/mol)

conformer: shape | ΔE (kcal/mol)
- 1: C1-C2-O4-C5 -178°; C2-O4-C5-C6 -120°; C5-C6-O7-H15 -1°; O4-C5-C8-C9 55° | 0.00
- 2: C1-C2-O4-C5 178°; C2-O4-C5-C6 94°; C5-C6-O7-H15 2°; O4-C5-C8-C9 65° | 0.66
- 3: C1-C2-O4-C5 174°; C2-O4-C5-C6 119°; C5-C6-O7-H15 180°; O4-C5-C8-C9 -60° | 2.81
- 4: C1-C2-O4-C5 -174°; C2-O4-C5-C6 -93°; C5-C6-O7-H15 -178°; O4-C5-C8-C9 -147° | 3.13
- 5: C1-C2-O4-C5 -178°; C2-O4-C5-C6 -113°; C5-C6-O7-H15 -6°; O4-C5-C8-C9 143° | 5.46